Computed geometry (gas phase, Å, at the energy minimum)

CN[C@H]1[C@H](C(F)F)C[C@H]2CCC[C@]21NS(=O)(=O)C1CCCCC1, C16H28F2N2O2S:

Rotational constants (GHz): 0.439, 0.142, 0.132

51
CN[C@H]1[C@H](C(F)F)C[C@H]2CCC[C@]21NS(=O)(=O)C1CCCCC1
C 4.2058 -0.0899 -0.1093
N 3.0073 -0.9144 -0.1805
C 1.9530 -0.4274 -1.0419
C 1.9670 -0.7078 -2.5489
C 3.0764 -0.0325 -3.3079
F 2.8984 -0.2123 -4.6462
F 3.0679 1.3120 -3.0880
C 0.5679 -0.2463 -2.9762
C -0.3694 -0.4872 -1.7612
C -1.3348 -1.6456 -1.9983
C -0.4393 -2.8744 -1.8338
C 0.4795 -2.5133 -0.6570
C 0.5720 -0.9604 -0.6238
N 0.3380 -0.3678 0.6964
S -1.0025 -0.5295 1.6168
O -1.7804 -1.6567 1.1912
O -0.5410 -0.4503 2.9709
C -1.9763 0.9185 1.2214
C -1.2431 2.2373 1.4690
C -1.1875 2.6399 2.9408
C -2.5780 2.6332 3.5665
C -3.2351 1.2654 3.4177
C -3.3254 0.8604 1.9489
H 4.7511 0.0149 -1.0527
H 4.8830 -0.5141 0.6289
H 3.9287 0.9086 0.2251
H 3.2403 -1.8751 -0.3886
H 1.9165 0.6584 -0.9114
H 2.0875 -1.7824 -2.7139
H 4.0715 -0.3991 -3.0599
H 0.6042 0.8153 -3.2190
H 0.2200 -0.7721 -3.8633
H -0.8755 0.4398 -1.4965
H -2.1110 -1.6536 -1.2342
H -1.8101 -1.5903 -2.9776
H -1.0039 -3.7859 -1.6478
H 0.1434 -3.0327 -2.7442
H 1.4619 -2.9789 -0.7472
H 0.0416 -2.8572 0.2748
H 1.1645 -0.4398 1.2818
H -2.1513 0.7903 0.1509
H -0.2429 2.1900 1.0379
H -1.7942 3.0031 0.9147
H -0.5434 1.9489 3.4844
H -0.7419 3.6327 3.0185
H -3.2008 3.3878 3.0741
H -2.5169 2.9097 4.6195
H -4.2395 1.2787 3.8428
H -2.6578 0.5228 3.9697
H -3.9847 1.5618 1.4294
H -3.7608 -0.1320 1.8371

OC[C@H]1CCCC[C@H]1OCc1cccnn1, C12H18N2O2:

Rotational constants (GHz): 0.890, 0.316, 0.291

34
OC[C@H]1CCCC[C@H]1OCc1cccnn1
O -0.0446 -2.3070 -1.9497
C -1.2393 -1.8106 -1.3716
C -1.0745 -0.4070 -0.7920
C -2.4249 0.2744 -0.5436
C -3.1844 -0.3267 0.6360
C -2.3372 -0.2695 1.9020
C -0.9998 -0.9712 1.6864
C -0.2581 -0.3767 0.4993
O 0.9739 -1.0860 0.2937
C 2.0751 -0.4908 0.9482
C 2.5365 0.7565 0.2366
C 2.5249 0.8368 -1.1598
C 2.9743 2.0083 -1.7201
C 3.4035 3.0083 -0.8464
N 3.3924 2.8856 0.4758
N 2.9477 1.7501 1.0191
H 0.6328 -2.2154 -1.2720
H -1.9745 -1.7755 -2.1757
H -1.6161 -2.5072 -0.6163
H -0.5274 0.1674 -1.5452
H -2.2503 1.3351 -0.3408
H -3.0250 0.2244 -1.4537
H -3.4476 -1.3656 0.4213
H -4.1221 0.2106 0.7828
H -2.8656 -0.7230 2.7408
H -2.1589 0.7770 2.1675
H -1.1605 -2.0355 1.5019
H -0.3729 -0.8935 2.5764
H -0.0236 0.6721 0.7193
H 2.8710 -1.2353 0.9483
H 1.8446 -0.2363 1.9847
H 2.1622 0.0082 -1.7516
H 2.9989 2.1609 -2.7890
H 3.7695 3.9573 -1.2126